# Enthalpies of isomers of C9H10O (computed, isolated molecules, 298.15 K, ±0.2 kcal/mol)

isomer	ΔH relative to the lowest isomer listed (kcal/mol)
C(=C\C1CC1)/c1ccco1	0.0
C(=C/C1CC1)/c1ccco1	0.2